# Geometry, calculated (isolated molecules, Å, at the energy minimum)

22
C8H8O6
H 2.0601 -0.9399 3.4213
H 2.4450 0.7709 3.1521
H -2.4565 0.2174 -2.0712
O 0.5041 -0.3434 -0.7966
H -1.6815 0.6928 2.3402
C 0.2635 -0.6333 -3.1781
H -0.5134 -0.5858 -3.9361
O -3.7605 0.8816 0.1549
C 2.4888 -0.2262 2.7243
O 1.7689 -0.2595 1.4798
H 1.9846 0.2328 -2.9304
H 3.5060 -0.4952 2.4696
O -0.0588 0.3390 2.6282
C -0.3399 -0.2931 -1.8635
C -1.5800 0.0828 -1.4638
O -2.5953 0.8772 2.0369
H 0.6542 -1.6538 -3.1499
C 0.4869 0.0500 1.5789
O 1.2689 0.2844 -3.5676
C -0.2146 0.0128 0.2977
C -1.5144 0.2822 -0.0537
C -2.7160 0.7064 0.7270

Structure: COC(=O)c1oc(CO)cc1C(=O)O

18
C6H7NO4
H 0.2586 -0.3346 2.5995
C -2.2243 -2.6020 -0.4175
H 2.2808 2.4480 1.0262
O 0.4050 0.6575 -0.9969
H 2.0436 3.2570 -1.6783
H -2.6272 -2.8621 -1.3891
O 0.8680 0.4206 2.5008
C 1.6054 1.7479 0.5708
H -3.0193 -2.3095 0.2630
H -1.6783 -3.4389 0.0092
O -1.3417 -1.4999 -0.6568
C 0.8674 0.7122 1.2003
C -0.7357 -1.0321 0.4370
C 0.1488 0.0656 0.2281
H 1.0721 2.2857 -2.6404
O -0.9079 -1.4928 1.5606
N 1.7107 2.3272 -1.8633
C 1.2741 1.6502 -0.7532

Structure: COC(=O)c1oc(N)cc1O

31
C11H16O4
H 2.0009 1.7244 -0.2335
H -1.3493 4.3174 -1.4141
C -2.1651 3.8345 -0.8824
H 3.1173 -1.2369 1.6671
O -0.0519 2.7395 0.1743
H 0.7433 1.5703 2.0003
H -1.9501 -3.9276 -0.4237
H 1.5682 -2.0735 1.7577
C 1.4949 -0.1015 0.8317
O -1.9996 2.4143 -0.8979
C 2.4367 0.7509 -0.0248
C -2.0363 -3.5949 -1.4582
H 3.3781 0.8987 0.5067
O -2.3701 -2.2133 -1.5101
H 2.4363 -1.9693 0.2161
C 0.2005 -0.3525 0.0858
H 0.5503 -0.0089 2.7823
O -1.7718 -0.1322 -0.9971
C -1.4678 -1.4246 -0.9381
C 2.1882 -1.4310 1.1315
H -3.1101 4.0191 -1.3794
H 2.1432 0.7519 2.7035
C 1.2078 0.6016 2.1622
H -2.1887 4.2030 0.1399
H 2.6539 0.2490 -0.9685
C -0.2849 -1.6454 -0.2961
C -0.8657 1.9908 -0.3201
H 0.1807 -2.5956 -0.1167
C -0.7420 0.5399 -0.3651
H -2.8476 -4.1180 -1.9499
H -1.0993 -3.7799 -1.9835

Structure: COC(=O)c1oc(OC)cc1C(C)(C)C

23
C8H9NO4S
H 0.0168 -0.5968 -4.4357
C 1.1496 2.7084 3.2107
C -0.1070 -0.1069 -0.4927
C 0.4838 1.3819 0.9967
C -0.0449 -0.7644 0.7127
H 0.4791 0.0159 2.7239
N -0.6334 -3.0654 0.1975
H -1.6852 -0.1997 -4.1400
C -0.4340 -0.5082 -1.8596
O -0.1607 -2.4592 2.3256
H 0.2240 2.3654 3.6653
O -0.3501 0.5068 -2.7148
H -0.8035 -4.0077 0.4964
H -0.7420 -2.7874 -0.7682
O 0.2174 1.2101 -0.3173
H -0.5471 1.0875 -4.6297
C -0.2878 -2.1764 1.1446
O -0.7474 -1.6350 -2.1896
H 1.4288 3.6677 3.6374
C -0.6647 0.1668 -4.0718
C 0.3403 0.2102 1.6769
S 0.9211 2.9965 1.4500
H 1.9469 1.9899 3.3815

Structure: COC(=O)c1oc(SC)cc1C(N)=O

21
C8H8O5
C 1.7581 0.0109 -0.4777
H -2.2953 0.1255 2.1647
H -2.3366 -1.4178 3.0614
O 3.5212 0.5797 -1.9218
O 3.9829 -0.5669 -0.0415
H -2.5360 -1.3694 1.2879
H 4.8711 -0.4808 -0.4097
O 0.1448 -1.6729 2.8165
C -0.5357 -1.0852 2.0008
C 3.1619 0.0472 -0.9022
C 0.0758 -0.4840 0.8096
C -2.0253 -0.9295 2.1437
C -0.4304 0.2191 -0.2644
O 1.4243 -0.6056 0.6676
O -1.7309 0.5155 -0.4322
C 0.6683 0.5417 -1.1048
H -3.1032 1.3968 -1.6112
H -1.5159 2.1976 -1.6296
H -1.7523 0.6604 -2.5026
C -2.0312 1.2370 -1.6204
H 0.6844 1.0807 -2.0341

Structure: COc1cc(C(=O)O)oc1C(C)=O

34
C12H20O2
H 2.5266 1.5084 2.6371
C 1.6033 1.0344 2.3006
C -0.6232 0.9757 -1.5899
H -1.2688 2.5746 -0.2664
C -1.4409 -1.0773 -0.2323
H 0.3389 1.4428 -1.7829
H -2.0781 -0.1152 -2.7784
H 1.3595 0.2260 2.9874
H -1.7247 2.8089 -1.9607
H -2.3436 -1.2779 -0.7793
C 0.5092 -0.1815 0.4507
H 2.3316 1.3387 -1.0605
H -0.4023 -0.4740 -3.1953
H 3.8537 -0.0245 1.1785
H 3.0347 2.1533 0.3344
O -1.3962 -2.8028 1.5512
C -1.6078 2.0676 -1.1692
C -1.0839 0.3187 -2.8897
O 0.1907 -1.2523 1.2777
H 3.0846 -0.8925 -0.1584
C -0.4619 -0.0407 -0.4932
C -2.6232 -3.3350 1.0776
H 1.3387 2.4199 -0.0657
C 2.1314 1.6726 -0.0428
H -3.4085 -2.5790 1.1166
H -2.8706 -4.1602 1.7354
H -2.5877 1.6356 -0.9610
C 1.7789 0.5045 0.8716
H -2.5144 -3.6938 0.0534
H 2.7258 -1.3454 1.5112
H 0.8021 1.7729 2.3408
C 2.9316 -0.5061 0.8494
C -0.9706 -1.7548 0.8409
H -1.1349 1.0583 -3.6890

Structure: COc1cc(C(C)C)c(C(C)(C)C)o1